## Calculated bonds broken and formed (isolated molecules, 298.15 K, bond dissociation enthalpies in kJ/mol, ±2 kJ/mol)

COc1cc(Cl)n[nH]1 + chloromethane, CCl -> methane, C + COc1[nH]nc(Cl)c1Cl; broken H-C in COc1cc(Cl)n[nH]1 511.5, C-Cl in chloromethane, CCl 349.7; formed H-C in methane, C 438.0, C-Cl in COc1[nH]nc(Cl)c1Cl 416.9; ΔH 861.2 - 854.9 = 6.3 kJ/mol